Bond strengths (calculated, isolated molecules, 298.15 K, some bonds left out, from a machine-learned potential, ±0.02 eV)

Nc1ncon1

bond	radicals formed	bond dissociation enthalpy (eV)
C-N	[NH2] (amino radical) + [c]1ncon1	5.002
N-H	[NH]c1ncon1 + [H] (hydrogen atom)	4.287
C-H	Nc1n[c]on1 + [H] (hydrogen atom)	5.143

Nc1nn(C=CC23CNCCC2CNO3)cc1B(O)O

bond	radicals formed	bond dissociation enthalpy (eV)
C-N	[NH2] (amino radical) + OB(O)c1[c]nn(C=CC23CNCCC2CNO3)c1	4.897
C-N	NC1=N[N]C=C1B(O)O + [CH]=CC12CNCCC1CNO2	3.999
C-C	[CH]=Cn1cc(B(O)O)c(N)n1 + C1CC2CNO[C]2CN1	4.333
C-B	Nc1[c]cn(C=CC23CNCCC2CNO3)n1 + O[B]O	5.588
B-O	Nc1nn(C=CC23CNCCC2CNO3)cc1[B]O + [OH] (hydroxyl radical)	6.394
N-H	[NH]c1nn(C=CC23CNCCC2CNO3)cc1B(O)O + [H] (hydrogen atom)	4.144
C-H	Nc1nn([C]=CC23CNCCC2CNO3)cc1B(O)O + [H] (hydrogen atom)	4.758
C-H	Nc1nn(C=[C]C23CNCCC2CNO3)cc1B(O)O + [H] (hydrogen atom)	4.764
C-H	Nc1nn(C=CC23[CH]NCCC2CNO3)cc1B(O)O + [H] (hydrogen atom)	4.172
N-H	Nc1nn(C=CC23C[N]CCC2CNO3)cc1B(O)O + [H] (hydrogen atom)	4.201
C-H	Nc1nn(C=CC23CN[CH]CC2CNO3)cc1B(O)O + [H] (hydrogen atom)	4.068
C-H	Nc1nn(C=CC23CNC[CH]C2CNO3)cc1B(O)O + [H] (hydrogen atom)	4.258
C-H	Nc1nn(C=CC23CNCC[C]2CNO3)cc1B(O)O + [H] (hydrogen atom)	4.169
C-H	Nc1nn(C=CC23CNCCC2[CH]NO3)cc1B(O)O + [H] (hydrogen atom)	4.078
N-H	Nc1nn(C=CC23CNCCC2C[N]O3)cc1B(O)O + [H] (hydrogen atom)	3.378
C-H	Nc1nn(C=CC23CNCCC2CNO3)[c]c1B(O)O + [H] (hydrogen atom)	5.082
O-H	Nc1nn(C=CC23CNCCC2CNO3)cc1B([O])O + [H] (hydrogen atom)	4.994

Nc1nn[nH]n1

bond	radicals formed	bond dissociation enthalpy (eV)
C-N	[NH2] (amino radical) + [c]1nn[nH]n1	5.041
N-H	[NH]c1nn[nH]n1 + [H] (hydrogen atom)	4.223
N-H	NC1=N[N]N=N1 + [H] (hydrogen atom)	4.155

Nc1nnc(C(=O)O)s1

bond	radicals formed	bond dissociation enthalpy (eV)
C-N	[NH2] (amino radical) + O=C(O)c1nn[c]s1	4.784
C-C	Nc1nn[c]s1 + O=[C]O	4.584
C-O	Nc1nnc([C]=O)s1 + [OH] (hydroxyl radical)	4.764
N-H	[NH]c1nnc(C(=O)O)s1 + [H] (hydrogen atom)	4.072
O-H	Nc1nnc(C([O])=O)s1 + [H] (hydrogen atom)	4.907

Nc1nnc(C(Cl)Cl)[nH]1

bond	radicals formed	bond dissociation enthalpy (eV)
C-N	[NH2] (amino radical) + ClC(Cl)c1nn[c][nH]1	4.903
C-C	Nc1nn[c][nH]1 + Cl[CH]Cl	4.544
C-Cl	Nc1nnc([CH]Cl)[nH]1 + [Cl] (chlorine atom)	2.896
N-H	[NH]c1nnc(C(Cl)Cl)[nH]1 + [H] (hydrogen atom)	3.883
C-H	Nc1nnc([C](Cl)Cl)[nH]1 + [H] (hydrogen atom)	3.777
N-H	NC1=NN=C(C(Cl)Cl)[N]1 + [H] (hydrogen atom)	3.780

Nc1nnc(NC(=O)c2ncc(C(=O)O)[nH]2)o1

bond	radicals formed	bond dissociation enthalpy (eV)
C-N	[NH2] (amino radical) + O=C(O)c1cnc(C(=O)Nc2nn[c]o2)[nH]1	5.076
C-N	Nc1nn[c]o1 + [NH]C(=O)c1ncc(C(=O)O)[nH]1	5.233
C-N	[NH]c1nnc(N)o1 + O=[C]c1ncc(C(=O)O)[nH]1	3.466
C-C	Nc1nnc(N[C]=O)o1 + O=C(O)c1cn[c][nH]1	4.810
C-C	Nc1nnc(NC(=O)c2nc[c][nH]2)o1 + O=[C]O	4.999
C-O	Nc1nnc(NC(=O)c2ncc([C]=O)[nH]2)o1 + [OH] (hydroxyl radical)	4.794
N-H	[NH]c1nnc(NC(=O)c2ncc(C(=O)O)[nH]2)o1 + [H] (hydrogen atom)	3.878
C-H	Nc1nnc(NC(=O)c2n[c]c(C(=O)O)[nH]2)o1 + [H] (hydrogen atom)	5.154
O-H	Nc1nnc(NC(=O)c2ncc(C([O])=O)[nH]2)o1 + [H] (hydrogen atom)	4.881
N-H	Nc1nnc(NC(=O)C2=NC=C(C(=O)O)[N]2)o1 + [H] (hydrogen atom)	4.635

Nc1nnc(NO)s1

bond	radicals formed	bond dissociation enthalpy (eV)
C-N	[NH2] (amino radical) + ONc1nn[c]s1	4.618
C-N	Nc1nn[c]s1 + [NH]O	3.692
N-O	[NH]c1nnc(N)s1 + [OH] (hydroxyl radical)	1.875
N-H	[NH]c1nnc(NO)s1 + [H] (hydrogen atom)	3.778
N-H	Nc1nnc([N]O)s1 + [H] (hydrogen atom)	3.194
O-H	Nc1nnc(N[O])s1 + [H] (hydrogen atom)	3.169

Nc1nnc(O)[nH]1

bond	radicals formed	bond dissociation enthalpy (eV)
C-N	[NH2] (amino radical) + Oc1nn[c][nH]1	4.830
C-O	Nc1nn[c][nH]1 + [OH] (hydroxyl radical)	5.171
N-H	[NH]c1nnc(O)[nH]1 + [H] (hydrogen atom)	3.677
O-H	Nc1nnc([O])[nH]1 + [H] (hydrogen atom)	3.288
N-H	NC1=NN=C(O)[N]1 + [H] (hydrogen atom)	3.408